## Vibrations (computed, isolated molecules, harmonic)

### Cn1cnnc1S(=O)(=O)CCc1ccccc1C(=O)O, C12H13N3O4S

Harmonic vibrations (cm^-1): 28, 48, 55, 69, 76, 100, 133, 137, 156, 179, 202, 217, 241, 251, 303, 329, 340, 353, 392, 415, 428, 455, 497, 518, 542, 558, 583, 603, 646, 660, 692, 705, 718, 729, 739, 768, 815, 819, 847, 884, 923, 962, 968, 982, 1009, 1024, 1058, 1075, 1088, 1092, 1148, 1158, 1165, 1181, 1183, 1210, 1215, 1225, 1228, 1234, 1304, 1325, 1345, 1377, 1384, 1390, 1396, 1409, 1450, 1454, 1468, 1476, 1485, 1492, 1518, 1531, 1549, 1624, 1648, 1787, 3070, 3073, 3076, 3124, 3145, 3168, 3170, 3179, 3193, 3203, 3229, 3269, 3781
Zero-point energy: 6.847 eV
Entropy at 298.15 K (vibrations below 60 cm^-1 counted as 60): 569.4 J/(mol K)
Rotational constants (GHz): 0.447, 0.337, 0.305

### CC(C)/C=C\C1CCC1, C9H16

Harmonic vibrations (cm^-1): 24, 38, 108, 158, 186, 231, 253, 322, 334, 372, 404, 553, 580, 651, 766, 779, 798, 850, 913, 930, 938, 950, 952, 974, 987, 1006, 1040, 1102, 1108, 1137, 1198, 1202, 1204, 1243, 1256, 1257, 1270, 1283, 1292, 1325, 1345, 1360, 1399, 1416, 1453, 1482, 1491, 1494, 1496, 1508, 1516, 1517, 1708, 3026, 3028, 3053, 3055, 3056, 3069, 3080, 3098, 3105, 3111, 3114, 3114, 3116, 3116, 3132, 3135
Zero-point energy: 6.234 eV
Entropy at 298.15 K (vibrations below 60 cm^-1 counted as 60): 414.7 J/(mol K)
Rotational constants (GHz): 3.500, 0.723, 0.683

### C#Cc1cc(C=C)ccn1, C9H7N

Harmonic vibrations (cm^-1): 28, 127, 129, 202, 240, 338, 412, 442, 486, 533, 553, 591, 645, 662, 718, 753, 758, 857, 912, 913, 941, 992, 1006, 1016, 1049, 1129, 1184, 1258, 1289, 1316, 1334, 1407, 1467, 1508, 1597, 1638, 1685, 2171, 3158, 3166, 3178, 3196, 3207, 3250, 3463
Zero-point energy: 3.527 eV
Entropy at 298.15 K (vibrations below 60 cm^-1 counted as 60): 386.2 J/(mol K)
Rotational constants (GHz): 3.213, 0.849, 0.671